## Calculated enthalpies of homolysis of COc1ccc(C2CC2C=CC#N)cc1 (isolated molecules, 298.15 K, ±3 kJ/mol)

{"bond": "C-O", "radicals_formed": "methyl radical, [CH3] + N#CC=CC1CC1c1ccc([O])cc1", "enthalpy_of_homolysis_kj_per_mol": 270.2}
{"bond": "C-H", "radicals_formed": "COc1ccc(C2C[C]2C=CC#N)cc1 + hydrogen atom, [H]", "enthalpy_of_homolysis_kj_per_mol": 392.0}
{"bond": "C-H", "radicals_formed": "COc1ccc([C]2CC2C=CC#N)cc1 + hydrogen atom, [H]", "enthalpy_of_homolysis_kj_per_mol": 404.0}
{"bond": "C-H", "radicals_formed": "[CH2]Oc1ccc(C2CC2C=CC#N)cc1 + hydrogen atom, [H]", "enthalpy_of_homolysis_kj_per_mol": 408.9}
{"bond": "C-O", "radicals_formed": "methoxy radical, C[O] + N#CC=CC1CC1c1cc[c]cc1", "enthalpy_of_homolysis_kj_per_mol": 427.0}
{"bond": "C-H", "radicals_formed": "COc1ccc(C2CC2C=[C]C#N)cc1 + hydrogen atom, [H]", "enthalpy_of_homolysis_kj_per_mol": 451.4}
{"bond": "C-H", "radicals_formed": "COc1ccc(C2CC2[C]=CC#N)cc1 + hydrogen atom, [H]", "enthalpy_of_homolysis_kj_per_mol": 452.6}
{"bond": "C-H", "radicals_formed": "COc1ccc(C2[CH]C2C=CC#N)cc1 + hydrogen atom, [H]", "enthalpy_of_homolysis_kj_per_mol": 454.0}
{"bond": "C-H", "radicals_formed": "COc1[c]cc(C2CC2C=CC#N)cc1 + hydrogen atom, [H]", "enthalpy_of_homolysis_kj_per_mol": 471.1}
{"bond": "C-H", "radicals_formed": "COc1c[c]c(C2CC2C=CC#N)cc1 + hydrogen atom, [H]", "enthalpy_of_homolysis_kj_per_mol": 472.4}
{"bond": "C-C", "radicals_formed": "COc1cc[c]cc1 + N#CC=CC1[CH]C1", "enthalpy_of_homolysis_kj_per_mol": 476.1}
{"bond": "C-C", "radicals_formed": "COc1ccc(C2[CH]C2)cc1 + [CH]=CC#N", "enthalpy_of_homolysis_kj_per_mol": 481.9}
{"bond": "C-C", "radicals_formed": "[CH]=CC1CC1c1ccc(OC)cc1 + [C]#N", "enthalpy_of_homolysis_kj_per_mol": 564.2}